## Conformers, computed (isolated molecules, atoms numbered as in the SMILES, hydrogens last, ±0.4 kJ/mol)

### O=C(C/C(=N/c1ccnc(Cl)n1)c1nnc[nH]1)c1nnon1

conformer: shape | energy above the lowest (kJ/mol)
1: O1-C2-C3-C4 44°; C2-C3-C4-N5 -108°; C4-N5-C6-C7 -139°; C3-C4-C13-N14 -17°; O1-C2-C18-N19 -5°; hydrogen bond N17-H···N12 1.93 Å | 0.0
2: O1-C2-C3-C4 -12°; C2-C3-C4-N5 117°; C4-N5-C6-C7 -135°; C3-C4-C13-N14 -24°; O1-C2-C18-N19 1°; hydrogen bond N17-H···N12 1.96 Å | 0.7
3: O1-C2-C3-C4 106°; C2-C3-C4-N5 -3°; C4-N5-C6-C7 141°; C3-C4-C13-N14 20°; O1-C2-C18-N19 -9°; hydrogen bond N17-H···N12 1.91 Å | 1.5
4: O1-C2-C3-C4 116°; C2-C3-C4-N5 -10°; C4-N5-C6-C7 -138°; C3-C4-C13-N14 -22°; O1-C2-C18-N19 173°; hydrogen bond N17-H···N12 1.92 Å | 2.6
5: O1-C2-C3-C4 11°; C2-C3-C4-N5 -115°; C4-N5-C6-C7 135°; C3-C4-C13-N14 23°; O1-C2-C18-N19 176°; hydrogen bond N17-H···N12 1.95 Å | 4.0

### O=C(C/C(=N/c1ccsc1)c1nn[nH]n1)c1cc[nH]c1

1: O1-C2-C3-C4 1°; C2-C3-C4-N5 -115°; C4-N5-C6-C7 -112°; C3-C4-C11-N12 29°; O1-C2-C16-C17 -180° | 0.0
2: O1-C2-C3-C4 -4°; C2-C3-C4-N5 109°; C4-N5-C6-C7 -86°; C3-C4-C11-N12 -14°; O1-C2-C16-C17 179° | 2.0
3: O1-C2-C3-C4 -99°; C2-C3-C4-N5 -108°; C4-N5-C6-C7 52°; C3-C4-C11-N12 -133°; O1-C2-C16-C17 -2° | 2.2
4: O1-C2-C3-C4 6°; C2-C3-C4-N5 -103°; C4-N5-C6-C7 106°; C3-C4-C11-N12 -1°; O1-C2-C16-C17 -179° | 2.9